Isomers of C16H20BrN3O2S, calculated (gas phase, 298.15 K, ±0.014 eV)

isomer	enthalpy above the lowest of these (eV)
COc1cc(SC)c(C[C@@H]2CN[C@](Br)(CO)C2)c2nccnc12	0.000
COc1cc(SC)c(C[C@@H]2CN[C@@](Br)(CO)C2)c2nccnc12	0.070